Calculated reaction energies (isolated molecules, 298.15 K, ±0.8 kcal/mol)

| reaction | ΔH (kcal/mol) | ΔG (kcal/mol) |
| --- | --- | --- |
| 1-(4-cyanophenyl)naphthalene, N#Cc1ccc(-c2cccc3ccccc23)cc1 + methane, C ⇌ hydrogen cyanide, C#N + 1-(4-methylphenyl)naphthalene, Cc1ccc(-c2cccc3ccccc23)cc1 | 8.4 | 7.4 |
| 1-(4-cyanophenyl)naphthalene, N#Cc1ccc(-c2cccc3ccccc23)cc1 + water, O ⇌ NC(=O)c1ccc(-c2cccc3ccccc23)cc1 | -18.0 | -6.4 |
| methylthiocyclohexane, CSC1CCCCC1 + chlorine, ClCl ⇌ ClCSC1CCCCC1 + hydrogen chloride, Cl | -28.0 | -27.1 |
| methylthiocyclohexane, CSC1CCCCC1 + chlorine, ClCl ⇌ CSC1CCC(Cl)CC1 + hydrogen chloride, Cl | -32.1 | -31.6 |
| CN(C)c1cccc(C(N)=O)n1 + chlorine, ClCl ⇌ CN(CCl)c1cccc(C(N)=O)n1 + hydrogen chloride, Cl | -32.7 | -31.5 |
| CN(C)c1cccc(C(N)=O)n1 + chlorine, ClCl ⇌ CN(C)c1ccc(Cl)c(C(N)=O)n1 + hydrogen chloride, Cl | -22.6 | -22.1 |
| COC(CC(C)C)=NCc1ccco1 + nitric acid, O[N+](=O)[O-] ⇌ COC(CC(C)C)=NCc1cc([N+](=O)[O-])co1 + water, O | -28.1 | -26.4 |
| COC(CC(C)C)=NCc1ccco1 + chlorine, ClCl ⇌ CC(C)CC(=NCc1ccco1)OCCl + hydrogen chloride, Cl | -29.3 | -28.3 |
| NC(=O)c1cccc(C=COc2ccccc2)c1 + bromine, BrBr ⇌ NC(=O)c1cccc(C(Br)C(Br)Oc2ccccc2)c1 | -24.1 | -12.0 |
| NC(=O)c1cccc(C=COc2ccccc2)c1 + hydrogen chloride, Cl ⇌ NC(=O)c1cccc(C(Cl)COc2ccccc2)c1 | -9.4 | 1.5 |
| Oc1ccc2cc(Br)oc2c1 + chlorine, ClCl ⇌ Oc1ccc2c(Cl)c(Br)oc2c1 + hydrogen chloride, Cl | -26.2 | -25.8 |
| Oc1ccc2cc(Br)oc2c1 + nitric acid, O[N+](=O)[O-] ⇌ O=[N+]([O-])c1cc(O)cc2oc(Br)cc12 + water, O | -29.8 | -28.3 |
| COP(C)(=O)OC[N+](=O)[O-] + water, O ⇌ COP(C)(=O)O + O=[N+]([O-])CO | 0.0 | -1.9 |
| COP(C)(=O)OC[N+](=O)[O-] + chlorine, ClCl ⇌ COP(=O)(CCl)OC[N+](=O)[O-] + hydrogen chloride, Cl | -20.3 | -19.8 |
| C=CC=CC(=O)c1ccc(F)cc1 + chlorine, ClCl ⇌ C=CC=CC(=O)c1ccc(F)c(Cl)c1 + hydrogen chloride, Cl | -26.3 | -25.8 |
| C=Cc1[nH]nnc1CO ⇌ C=Cc1[nH]nnc1C=O + hydrogen, [H][H] | 15.5 | 6.5 |
| C=Cc1[nH]nnc1CO + hydrogen chloride, Cl ⇌ OCc1nn[nH]c1CCCl | -13.3 | -3.0 |
| COC(=O)OCc1cccs1 + chlorine, ClCl ⇌ COC(=O)OC(Cl)c1cccs1 + hydrogen chloride, Cl | -27.9 | -27.5 |
| COC(=O)OCc1cccs1 + nitric acid, O[N+](=O)[O-] ⇌ COC(=O)OCc1cc([N+](=O)[O-])cs1 + water, O | -28.5 | -27.0 |
| CSCC(=O)Cc1ccc(N)cc1 + methanol, CO ⇌ COC(O)(CSC)Cc1ccc(N)cc1 | -10.4 | 3.3 |
| CSCC(=O)Cc1ccc(N)cc1 + methane, C ⇌ CCc1ccc(N)cc1 + CSCC=O | 10.5 | 7.6 |
| COC(=O)C1CCCC(C2CC2)N1 + water, O ⇌ methanol, CO + O=C(O)C1CCCC(C2CC2)N1 | 4.8 | 3.7 |
| COC(=O)C1CCCC(C2CC2)N1 + chlorine, ClCl ⇌ O=C(OCCl)C1CCCC(C2CC2)N1 + hydrogen chloride, Cl | -26.6 | -26.1 |